Calculated reaction energies (gas phase, 298.15 K, from a machine-learned potential, ±3 kJ/mol):

reaction,type,ΔH (kJ/mol),Gibbs energy of reaction (kJ/mol),log10 K
1-propanol (CCCO) + COC(=O)CC(=O)O -> CCCOC(=O)CC(=O)OC + water (O),reverse of the hydrolysis of the C(=O)-O bond,-21,-15,2.6
CCCOC(=O)CC(=O)O + methanol (CO) -> CCCOC(=O)CC(=O)OC + water (O),reverse of the hydrolysis of the C(=O)-O bond,-22,-16,2.8
CCCOC(C)=O + methyl acetate (COC(C)=O) -> CCCOC(=O)CC(=O)OC + methane (C),reverse of the exchange of groups with methane,1,17,-3.0
CCCOC(=O)CC + methyl formate (COC=O) -> CCCOC(=O)CC(=O)OC + methane (C),reverse of the exchange of groups with methane,-28,-17,2.9
COC(=O)CC(=O)OCCCCl + hydrogen chloride (Cl) -> CCCOC(=O)CC(=O)OC + chlorine (ClCl),reverse of the chlorination of a saturated carbon,119,115,-20.2
CCCOC(=O)C(Cl)C(=O)OC + hydrogen chloride (Cl) -> CCCOC(=O)CC(=O)OC + chlorine (ClCl),reverse of the chlorination of a saturated carbon,91,90,-15.7
1-propanol (CCCO) + O=C(O)CC(F)(F)F -> CCCOC(=O)CC(F)(F)F + water (O),reverse of the hydrolysis of the C(=O)-O bond,-22,-15,2.6
CCCOC(=O)C(Cl)C(F)(F)F + hydrogen chloride (Cl) -> CCCOC(=O)CC(F)(F)F + chlorine (ClCl),reverse of the chlorination of a saturated carbon,89,88,-15.3
CC(F)(F)F + CCCOC(C)=O -> CCCOC(=O)CC(F)(F)F + methane (C),reverse of the exchange of groups with methane,13,24,-4.2
CC(Cl)COC(=O)CC(F)(F)F + hydrogen chloride (Cl) -> CCCOC(=O)CC(F)(F)F + chlorine (ClCl),reverse of the chlorination of a saturated carbon,127,123,-21.6
CCCOC(=O)CC(=O)O + ammonia (N) -> CCCOC(=O)CC(N)=O + water (O),reverse of the hydrolysis of the C(=O)-N bond,-16,-16,2.8
ethane (CC) + CCOC(=O)CC(N)=O -> CCCOC(=O)CC(N)=O + methane (C),reverse of the exchange of groups with methane,-11,-7,1.2
CCCOC(=O)C(Cl)C(N)=O + hydrogen chloride (Cl) -> CCCOC(=O)CC(N)=O + chlorine (ClCl),reverse of the chlorination of a saturated carbon,92,89,-15.7
1-propanol (CCCO) + NC(=O)CC(=O)O -> CCCOC(=O)CC(N)=O + water (O),reverse of the hydrolysis of the C(=O)-O bond,-23,-15,2.7
CCCOC(=O)CC + formamide (NC=O) -> CCCOC(=O)CC(N)=O + methane (C),reverse of the exchange of groups with methane,-36,-24,4.2
CC(Cl)COC(=O)CC(N)=O + hydrogen chloride (Cl) -> CCCOC(=O)CC(N)=O + chlorine (ClCl),reverse of the chlorination of a saturated carbon,125,121,-21.2
CCCOC(=O)CC(O)OC -> CCCOC(=O)CC=O + methanol (CO),reverse of the addition of methanol to the carbonyl group,66,11,-1.9
acetaldehyde (CC=O) + CCCOC(C)=O -> CCCOC(=O)CC=O + methane (C),reverse of the exchange of groups with methane,1,14,-2.4
CCCOC(=O)CC(O)C#N -> CCCOC(=O)CC=O + hydrogen cyanide (C#N),reverse of the addition of hydrogen cyanide to the carbonyl group,69,20,-3.6
CCCOC(=O)CC=NC + water (O) -> CCCOC(=O)CC=O + methylamine (CN),reverse of the imine formation with methylamine,26,22,-3.8
CCCOC(=O)CC(=O)O + water (O) -> CCCOC(=O)CC=O + hydrogen peroxide (OO),reverse of the oxidation of the C(=O)-H group with hydrogen peroxide,369,363,-63.7
CCCOC(=O)CC=NO + water (O) -> CCCOC(=O)CC=O + hydroxylamine (NO),reverse of the oxime formation,57,52,-9.2
propane (CCC) + COC(=O)CC=O -> CCCOC(=O)CC=O + methane (C),reverse of the exchange of groups with methane,-24,-14,2.4
1-propanol (CCCO) + O=CCC(=O)O -> CCCOC(=O)CC=O + water (O),reverse of the hydrolysis of the C(=O)-O bond,-22,-13,2.2
CCCOC(=O)CC + methylamine (CN) -> CCCOC(=O)CCN + methane (C),reverse of the exchange of groups with methane,-24,-13,2.3
1-propanol (CCCO) + NCCC(=O)O -> CCCOC(=O)CCN + water (O),reverse of the hydrolysis of the C(=O)-O bond,-20,-13,2.3
CCCOC(C)=O + ethylamine (CCN) -> CCCOC(=O)CCN + methane (C),reverse of the exchange of groups with methane,-17,-4,0.7
CCC(Cl)OC(=O)CCN + hydrogen chloride (Cl) -> CCCOC(=O)CCN + chlorine (ClCl),reverse of the chlorination of a saturated carbon,123,120,-21.0
CCCOC(=O)CC(N)Cl + hydrogen chloride (Cl) -> CCCOC(=O)CCN + chlorine (ClCl),reverse of the chlorination of a saturated carbon,142,139,-24.4
CCC(Cl)OC(=O)CF + hydrogen chloride (Cl) -> CCCOC(=O)CF + chlorine (ClCl),reverse of the chlorination of a saturated carbon,126,123,-21.5
1-propanol (CCCO) + O=C(O)CF -> CCCOC(=O)CF + water (O),reverse of the hydrolysis of the C(=O)-O bond,-22,-17,2.9
CCCOC=O + CCF -> CCCOC(=O)CF + methane (C),reverse of the exchange of groups with methane,-15,-8,1.5
O=C(CF)OCCCCl + hydrogen chloride (Cl) -> CCCOC(=O)CF + chlorine (ClCl),reverse of the chlorination of a saturated carbon,120,116,-20.4
1-propanol (CCCO) + O=C(O)CO -> CCCOC(=O)CO + water (O),reverse of the hydrolysis of the C(=O)-O bond,-22,-16,2.8
ethane (CC) + CCOC(=O)CO -> CCCOC(=O)CO + methane (C),reverse of the exchange of groups with methane,-11,-7,1.2
O=C(CO)OCCCCl + hydrogen chloride (Cl) -> CCCOC(=O)CO + chlorine (ClCl),reverse of the chlorination of a saturated carbon,119,116,-20.2
CCC(Cl)OC(=O)CO + hydrogen chloride (Cl) -> CCCOC(=O)CO + chlorine (ClCl),reverse of the chlorination of a saturated carbon,127,124,-21.8
CCCOC=O + ethanol (CCO) -> CCCOC(=O)CO + methane (C),reverse of the exchange of groups with methane,-40,-32,5.5
CCCOC(=O)C=O + hydrogen ([H][H]) -> CCCOC(=O)CO,reverse of the loss of hydrogen from the alcohol,-108,-71,12.4
1-propanol (CCCO) + COP(=O)(CC(=O)O)OC -> CCCOC(=O)CP(=O)(OC)OC + water (O),reverse of the hydrolysis of the C(=O)-O bond,-24,-15,2.6
CCCOC(=O)CP(=O)(O)OC + methanol (CO) -> CCCOC(=O)CP(=O)(OC)OC + water (O),reverse of the hydrolysis of the phosphate,-7,-3,0.6
CCCOC=O + CCP(=O)(OC)OC -> CCCOC(=O)CP(=O)(OC)OC + methane (C),reverse of the exchange of groups with methane,-39,-24,4.2
CCCOC(=O)C(Cl)P(=O)(OC)OC + hydrogen chloride (Cl) -> CCCOC(=O)CP(=O)(OC)OC + chlorine (ClCl),reverse of the chlorination of a saturated carbon,89,87,-15.2
ethane (CC) + CCOC(=O)CP(=O)(OC)OC -> CCCOC(=O)CP(=O)(OC)OC + methane (C),reverse of the exchange of groups with methane,-17,-10,1.8
COP(=O)(CC(=O)OCCCCl)OC + hydrogen chloride (Cl) -> CCCOC(=O)CP(=O)(OC)OC + chlorine (ClCl),reverse of the chlorination of a saturated carbon,121,119,-20.8
1-propanol (CCCO) + O=C(O)CS -> CCCOC(=O)CS + water (O),reverse of the hydrolysis of the C(=O)-O bond,-22,-14,2.5
CCCOC=O + CCS -> CCCOC(=O)CS + methane (C),reverse of the exchange of groups with methane,-30,-22,3.8
CC(Cl)COC(=O)CS + hydrogen chloride (Cl) -> CCCOC(=O)CS + chlorine (ClCl),reverse of the chlorination of a saturated carbon,129,126,-22.0
O=C(CS)OCCCCl + hydrogen chloride (Cl) -> CCCOC(=O)CS + chlorine (ClCl),reverse of the chlorination of a saturated carbon,119,116,-20.3
CCCOC(=O)Cc1ccccc1Cl + hydrogen chloride (Cl) -> CCCOC(=O)Cc1ccccc1 + chlorine (ClCl),reverse of the chlorination of the aromatic ring,125,122,-21.3
CCCOC(C)=O + toluene (Cc1ccccc1) -> CCCOC(=O)Cc1ccccc1 + methane (C),reverse of the exchange of groups with methane,-9,8,-1.4
CCCOC(=O)Cc1ccccc1[N+](=O)[O-] + water (O) -> CCCOC(=O)Cc1ccccc1 + nitric acid (O[N+](=O)[O-]),reverse of the nitration of the aromatic ring with nitric acid,121,113,-19.8
propane (CCC) + COC(=O)Cc1ccccc1 -> CCCOC(=O)Cc1ccccc1 + methane (C),reverse of the exchange of groups with methane,-26,-17,2.9
CCC(Cl)OC(=O)Cc1ccccc1 + hydrogen chloride (Cl) -> CCCOC(=O)Cc1ccccc1 + chlorine (ClCl),reverse of the chlorination of a saturated carbon,127,125,-21.8
CCCOC(=O)C(Cl)c1ccccc1 + hydrogen chloride (Cl) -> CCCOC(=O)Cc1ccccc1 + chlorine (ClCl),reverse of the chlorination of a saturated carbon,107,104,-18.2
CCCOC(=O)Cc1cccc([N+](=O)[O-])c1 + water (O) -> CCCOC(=O)Cc1ccccc1 + nitric acid (O[N+](=O)[O-]),reverse of the nitration of the aromatic ring with nitric acid,127,120,-21.0
1-propanol (CCCO) + carboxymethylbenzene (O=C(O)Cc1ccccc1) -> CCCOC(=O)Cc1ccccc1 + water (O),reverse of the hydrolysis of the C(=O)-O bond,-25,-15,2.7
CCC(=O)OCCCl + hydrogen chloride (Cl) -> CCOC(=O)CC + chlorine (ClCl),reverse of the chlorination of a saturated carbon,113,110,-19.3
propionic acid (CCC(=O)O) + ethanol (CCO) -> CCOC(=O)CC + water (O),reverse of the hydrolysis of the C(=O)-O bond,-19,-14,2.4
CCOC(=O)CCCl + hydrogen chloride (Cl) -> CCOC(=O)CC + chlorine (ClCl),reverse of the chlorination of a saturated carbon,116,115,-20.1
propane (CCC) + CCOC=O -> CCOC(=O)CC + methane (C),reverse of the exchange of groups with methane,-41,-36,6.3
CCOC(=O)C(Cl)C#N + hydrogen chloride (Cl) -> CCOC(=O)CC#N + chlorine (ClCl),reverse of the chlorination of a saturated carbon,82,80,-14.0
ethanol (CCO) + N#CCC(=O)O -> CCOC(=O)CC#N + water (O),reverse of the hydrolysis of the C(=O)-O bond,-24,-18,3.2
ethane (CC) + COC(=O)CC#N -> CCOC(=O)CC#N + methane (C),reverse of the exchange of groups with methane,-25,-21,3.7
CCOC(=O)CC(N)=O -> CCOC(=O)CC#N + water (O),reverse of the addition of water to the C≡N bond,91,42,-7.3
CC(Cl)OC(=O)CC#N + hydrogen chloride (Cl) -> CCOC(=O)CC#N + chlorine (ClCl),reverse of the chlorination of a saturated carbon,125,121,-21.2